Computed enthalpies of isomers (isolated molecules, 298.15 K, ±0.9 kJ/mol)

C6H11NO3S:

| isomer | relative enthalpy (kJ/mol) |
| --- | --- |
| O=S(=O)([C@H]1CCCN1)[C@H]1CO1 | 3.8 |
| O=S(=O)([C@H]1CCCN1)[C@@H]1CO1 | 0.0 |

C8H16N2O:

| isomer | relative enthalpy (kJ/mol) |
| --- | --- |
| CC(=O)N[C@H]1CCC[C@@H](N)C1 | 0.0 |
| CC(=O)N[C@H]1CCC[C@H](N)C1 | 5.3 |

C3H7ClO2S:

| isomer | relative enthalpy (kJ/mol) |
| --- | --- |
| C[S@](=O)[C@H](O)CCl | 4.0 |
| C[S@](=O)[C@@H](O)CCl | 0.0 |

C2H5BFNO2:

| isomer | relative enthalpy (kJ/mol) |
| --- | --- |
| OB(O)/C=N\CF | 23.8 |
| OB(O)/C=N/CF | 0.0 |

C6H11NOS:

| isomer | relative enthalpy (kJ/mol) |
| --- | --- |
| C1CO[C@H]2SCN[C@@H]2C1 | 6.8 |
| C1CO[C@H]2SCN[C@H]2C1 | 0.0 |

C7H10O2S:

| isomer | relative enthalpy (kJ/mol) |
| --- | --- |
| C=C[C@H](C=O)S/C=C\CO | 0.0 |
| C=C[C@H](C=O)S/C=C/CO | 2.9 |

C12H13NO3:

| isomer | relative enthalpy (kJ/mol) |
| --- | --- |
| O=C(O)C[C@H]1C(=O)N[C@@H]1Cc1ccccc1 | 0.0 |
| O=C(O)C[C@H]1C(=O)N[C@H]1Cc1ccccc1 | 5.0 |

C13H14O4:

| isomer | relative enthalpy (kJ/mol) |
| --- | --- |
| C=C[C@H](O/C=C/Oc1ccccc1)OC(C)=O | 10.1 |
| C=C[C@H](O/C=C\Oc1ccccc1)OC(C)=O | 0.0 |